Bonds broken and formed (calculated, gas phase, 298.15 K, bond dissociation enthalpies in kJ/mol, from a machine-learned potential, ±1.6 kJ/mol)

SC=CCl + [H][H] → C=CS + Cl
Broken: C-Cl in SC=CCl 402.5, H-H in [H][H] 435.4
Formed: C-H in C=CS 465.5, Cl-H in Cl 431.1
ΔH = 837.9 - 896.6 = -58.7 kJ/mol